**Proton affinities, computed (gas phase, 298.15 K, ±0.5 kcal/mol)**

NCc1cccnc1C=O

ion formed: atom | proton affinity (kcal/mol)
[NH3+]Cc1cccnc1C=O: N | 225.3
NCc1ccc[nH+]c1C=O: N | 223.4

NCc1cccnc1N[N+](=O)[O-]

NCc1ccc[nH+]c1N[N+](=O)[O-]: N | 227.1
[NH3+]Cc1cccnc1N[N+](=O)[O-]: N | 221.5

NCc1ncccc1C(=O)O

NCc1[nH+]cccc1C(=O)O: N | 230.2
[NH3+]Cc1ncccc1C(=O)O: N | 227.2

NCc1ncccc1C1CC1

NCc1[nH+]cccc1C1CC1: N | 238.3
[NH3+]Cc1ncccc1C1CC1: N | 231.7

NCc1ncccc1CC(=O)O

NCc1[nH+]cccc1CC(=O)O: N | 233.4
[NH3+]Cc1ncccc1CC(=O)O: N | 231.1

Nc1ccc(-c2cccnc2)cc1

Nc1ccc(-c2ccc[nH+]c2)cc1: N | 230.9
[NH3+]c1ccc(-c2cccnc2)cc1: N | 209.2

Nc1ccc(-c2cccnc2[N+](=O)[O-])cc1

Nc1ccc(-c2ccc[nH+]c2[N+](=O)[O-])cc1: N | 217.0
[NH3+]c1ccc(-c2cccnc2[N+](=O)[O-])cc1: N | 207.0

Nc1cccnc1C(F)F

Nc1ccc[nH+]c1C(F)F: N | 221.5
[NH3+]c1cccnc1C(F)F: N | 204.5

Nc1cccnc1C=O

Nc1ccc[nH+]c1C=O: N | 220.0
Nc1cccnc1C=[OH+]: O | 206.7
[NH3+]c1cccnc1C=O: N | 206.1

Nc1cccnc1OP(=O)(O)O

Nc1ccc[nH+]c1OP(=O)(O)O: N | 223.7
[NH3+]c1cccnc1OP(=O)(O)O: N | 212.2
Nc1cccnc1OP(O)(O)=[OH+]: O | 209.3
Nc1cccnc1[OH+]P(=O)(O)O: O | 178.2

Nc1cccnc1O[N+](=O)[O-]

Nc1ccc[nH+]c1O[N+](=O)[O-]: N | 219.6
[NH3+]c1cccnc1O[N+](=O)[O-]: N | 200.2

Nc1ncccc1-c1ccco1

Nc1[nH+]cccc1-c1ccco1: N | 229.5
[NH3+]c1ncccc1-c1ccco1: N | 214.9